**Computed isomers (gas phase, 298.15 K, machine-learned potential, ±0.3 kcal/mol)**

C5H12O3S:

{"isomer": "C[S@@](=O)[C@H](O)CCCO", "enthalpy_above_the_lowest_of_these_kcal_per_mol": 0.9}
{"isomer": "C[S@@](=O)[C@@H](O)CCCO", "enthalpy_above_the_lowest_of_these_kcal_per_mol": 0.0}

C19H33NOS2:

{"isomer": "C=C[C@@H]1C[C@@](CN)(O[C@H]2CCCCC[C@H]3CCSCC[C@@H]32)CS1", "enthalpy_above_the_lowest_of_these_kcal_per_mol": 2.3}
{"isomer": "C=C[C@@H]1C[C@@](CN)(O[C@@H]2CCCCC[C@H]3CCSCC[C@H]32)CS1", "enthalpy_above_the_lowest_of_these_kcal_per_mol": 1.7}
{"isomer": "C=C[C@@H]1C[C@@](CN)(O[C@@H]2CCCCC[C@@H]3CCSCC[C@H]32)CS1", "enthalpy_above_the_lowest_of_these_kcal_per_mol": 0.8}
{"isomer": "C=C[C@@H]1C[C@@](CN)(O[C@@H]2CCCCC[C@@H]3CCSCC[C@@H]32)CS1", "enthalpy_above_the_lowest_of_these_kcal_per_mol": 0.0}